Calculated conformers (isolated molecules, atoms numbered as in the SMILES, hydrogens last, ±0.004 eV)

**NC[C@H]1CCC[C@@H](c2ccccc2)O1**

conformer: shape | ΔE (eV)
1: H15-N1-C2-C3 -65°; N1-C2-C3-C4 180°; C6-C7-C8-C9 -92°; C2 on C3 equatorial; C8 on C7 equatorial | 0.000
2: H15-N1-C2-C3 -54°; N1-C2-C3-C4 -64°; C6-C7-C8-C9 -92°; C2 on C3 equatorial; C8 on C7 equatorial | 0.038
3: H15-N1-C2-C3 164°; N1-C2-C3-C4 62°; C6-C7-C8-C9 -90°; C2 on C3 equatorial; C8 on C7 equatorial | 0.061
4: H15-N1-C2-C3 -179°; N1-C2-C3-C4 -60°; C6-C7-C8-C9 179°; C2 on C3 equatorial; C8 on C7 equatorial | 0.079
5: H15-N1-C2-C3 165°; N1-C2-C3-C4 63°; C6-C7-C8-C9 178°; C2 on C3 equatorial; C8 on C7 equatorial | 0.120

**O=C(O)[C@H]1CCC[C@@H](Br)O1**

1: O1-C2-O3-H11 180°; O1-C2-C4-C5 57°; C2 on C4 equatorial; Br9 on C8 equatorial; hydrogen bond O3-H···O10 1.91 Å | 0.000
2: O1-C2-O3-H11 -172°; O1-C2-C4-C5 25°; C2 on C4 axial; Br9 on C8 axial; hydrogen bond O3-H···O10 2.11 Å | 0.025
3: O1-C2-O3-H11 1°; O1-C2-C4-C5 77°; C2 on C4 equatorial; Br9 on C8 equatorial | 0.092
4: O1-C2-O3-H11 2°; O1-C2-C4-C5 -180°; C2 on C4 axial; Br9 on C8 axial | 0.093
5: O1-C2-O3-H11 1°; O1-C2-C4-C5 -107°; C2 on C4 equatorial; Br9 on C8 equatorial | 0.099